Calculated isomers (isolated molecules, 298.15 K)

C4H8BrClN4O2 (±0.01 eV)

{"isomer": "NNCO[C@]1(Cl)N[C@]1(Br)C(N)=O", "enthalpy_above_the_lowest_of_these_ev": 0.000}
{"isomer": "NNCO[C@]1(Cl)N[C@@]1(Br)C(N)=O", "enthalpy_above_the_lowest_of_these_ev": 0.006}

C14H10N6OS (±0.014 eV)

{"isomer": "C(=N/[C@H]1Nc2nc(Sc3nnno3)ccc21)/c1ccccc1", "enthalpy_above_the_lowest_of_these_ev": 0.178}
{"isomer": "C(=N\\[C@H]1Nc2nc(Sc3nnno3)ccc21)/c1ccccc1", "enthalpy_above_the_lowest_of_these_ev": 0.000}

C7H9F3O2 (±0.02 eV)

{"isomer": "C[C@H]1CC[C@H](OC(F)(F)F)C1=O", "enthalpy_above_the_lowest_of_these_ev": 0.508}
{"isomer": "O=C1CC[C@H](C(F)(F)F)C[C@@H]1O", "enthalpy_above_the_lowest_of_these_ev": 0.124}
{"isomer": "O=C1[C@H](CO)CC[C@H]1C(F)(F)F", "enthalpy_above_the_lowest_of_these_ev": 0.467}
{"isomer": "O=C1CC[C@H](O)C[C@H]1C(F)(F)F", "enthalpy_above_the_lowest_of_these_ev": 0.318}
{"isomer": "CC[C@H]1C[C@H](C(F)(F)F)OC1=O", "enthalpy_above_the_lowest_of_these_ev": 0.000}